Reaction enthalpies from bond strengths (computed, isolated molecules, 298.15 K, bond dissociation enthalpies in kJ/mol, ±3 kJ/mol)

COC(=O)c1cccc(C=CCN)c1 + S -> NS + CC=Cc1cccc(C(=O)OC)c1: ΔH 33.3 kJ/mol
  broken: N-C in COC(=O)c1cccc(C=CCN)c1 278.7, S-H in S 380.5
  formed: N-S in NS 278.6, C-H in CC=Cc1cccc(C(=O)OC)c1 347.3